# Computed isomers (gas phase, 298.15 K, from a machine-learned potential, ±0.9 kJ/mol)

## C7H10O3

isomer             relative enthalpy (kJ/mol)
CCCOC(=O)/C=C/C=O  0
CCCOC(=O)/C=C\C=O  10

## C10H11N

isomer                        relative enthalpy (kJ/mol)
C#CC/C=C/[C@@H]1C[C@H]1CC#N   0
C#CC/C=C/[C@@H]1C[C@@H]1CC#N  1
C#CC/C=C\[C@@H]1C[C@@H]1CC#N  4
C#CC/C=C\[C@@H]1C[C@H]1CC#N   5

## C14H27BN2O3

isomer                                          relative enthalpy (kJ/mol)
NC[C@@H]1C[C@H](B(O)O)CC[C@@H]1C(=O)NC1CCCCC1   0
NC[C@@H]1C[C@H](B(O)O)CC[C@H]1C(=O)NC1CCCCC1    2
NC[C@@H]1C[C@@H](B(O)O)CC[C@H]1C(=O)NC1CCCCC1   9
NC[C@@H]1C[C@@H](B(O)O)CC[C@@H]1C(=O)NC1CCCCC1  15

## C5H9FO2

isomer                  relative enthalpy (kJ/mol)
OC[C@@H](F)C[C@@H]1CO1  0
OC[C@@H](F)C[C@H]1CO1   5

## C16H19N3O2Si

isomer                                       relative enthalpy (kJ/mol)
C[Si](C)(C)c1ccc(C(=O)Nc2cccc(/C=N/O)c2)cn1  0
C[Si](C)(C)c1ccc(C(=O)Nc2cccc(/C=N\O)c2)cn1  8

## C8H10F3N

isomer                           relative enthalpy (kJ/mol)
N#CC[C@@H]1CC[C@@H](C(F)(F)F)C1  0
N#CC[C@@H]1CC[C@H](C(F)(F)F)C1   2

## C10H14N2Si

isomer                           relative enthalpy (kJ/mol)
C=C[C@@H](N/C=C/[SiH3])c1ccncc1  0
C=C[C@@H](N/C=C\[SiH3])c1ccncc1  9

## C13H24N2O

isomer                                           relative enthalpy (kJ/mol)
OCC[C@@H]1N[C@@H]2CCC[C@@H]2[C@@H]2CNCC[C@H]21   0
OCC[C@@H]1N[C@@H]2CCC[C@H]2[C@H]2CNCC[C@H]21     20
OCC[C@@H]1N[C@@H]2CCC[C@@H]2[C@@H]2CNCC[C@@H]21  29
OCC[C@@H]1N[C@@H]2CCC[C@H]2[C@H]2CNCC[C@@H]21    37